# Reaction enthalpies from bond strengths, calculated (isolated molecules, 298.15 K, bond dissociation enthalpies in kcal/mol, ±0.6 kcal/mol)

Cc1nc(Cc2ccccc2)co1 + ClCl → Cc1nc(Cc2ccc(Cl)cc2)co1 + Cl; broken C-H in Cc1nc(Cc2ccccc2)co1 112.9, Cl-Cl in ClCl 57.8; formed C-Cl in Cc1nc(Cc2ccc(Cl)cc2)co1 96.6, H-Cl in Cl 103.0; ΔH 170.7 - 199.6 = -28.9 kcal/mol

Cc1ccc(C(C)C)o1 + ClCl → Cl + Cc1oc(C(C)C)cc1Cl; broken H-C in Cc1ccc(C(C)C)o1 119.6, Cl-Cl in ClCl 57.8; formed H-Cl in Cl 103.0, C-Cl in Cc1oc(C(C)C)cc1Cl 101.5; ΔH 177.4 - 204.5 = -27.1 kcal/mol

CC(=O)OCC(CCO)OC(C)=O + C → COC(CCO)COC(C)=O + CC=O; broken O-C in CC(=O)OCC(CCO)OC(C)=O 102.1, C-H in C 104.7; formed O-C in COC(CCO)COC(C)=O 84.4, C-H in CC=O 89.1; ΔH 206.8 - 173.5 = 33.3 kcal/mol

CSc1ccc2nc(C(C)C)[nH]c2c1 + [H][H] → CCc1nc2ccc(SC)cc2[nH]1 + C; broken C-C in CSc1ccc2nc(C(C)C)[nH]c2c1 76.3, H-H in [H][H] 104.1; formed C-H in CCc1nc2ccc(SC)cc2[nH]1 86.9, C-H in C 104.7; ΔH 180.4 - 191.6 = -11.2 kcal/mol

OC1=NCCO1 + N → NO + C1=NCCO1; broken O-C in OC1=NCCO1 120.9, N-H in N 107.2; formed O-N in NO 63.6, C-H in C1=NCCO1 114.2; ΔH 228.1 - 177.8 = 50.3 kcal/mol

CCc1cc(C(C)=O)nc(Cl)n1 + ClCl → CC(=O)Cl + CCc1cc(Cl)nc(Cl)n1; broken C-C in CCc1cc(C(C)=O)nc(Cl)n1 93.1, Cl-Cl in ClCl 57.8; formed C-Cl in CC(=O)Cl 84.2, C-Cl in CCc1cc(Cl)nc(Cl)n1 92.5; ΔH 150.9 - 176.7 = -25.8 kcal/mol